# Calculated heats of reaction (isolated molecules, 298.15 K, ±3 kJ/mol)

reaction: reaction enthalpy (kJ/mol)
- C1Nc2[nH]nnc21 + ClCl -> ClC1Nc2[nH]nnc21 + Cl: -123
- C1Nc2nnsc2N1 + ClCl -> ClC1Nc2nnsc2N1 + Cl: -159
- C1Nc2snnc2C2CCC2S1 + [H][H] -> CCC1Cc2nnsc2NCS1: -141
- C1Nc2snnc2C2CCC2S1 + ClCl -> ClC1CC2c3nnsc3NCSC12 + Cl: -130
- C1Nc2snnc2C2CCC2S1 + OO -> O=S1CNc2snnc2C2CCC21 + O: -215
- C1Nc2snnc2C2CCC2S1 + [H][H] -> CCC1CSCNc2snnc21: -140
- C1OC2CCC2CS1 + [H][H] -> CCC1COCSC1: -137
- C1OC2CCC2CS1 + ClCl -> ClC1CC2CSCOC12 + Cl: -122
- C1OC2CCC2CS1 + ClCl -> ClC12CCC1CSCO2 + Cl: -154
- C1OC2CCC2CS1 + [H][H] -> CC1CSCOC1C: -156
- C1OC2CCC2O1 + [H][H] -> C1CCOCOC1: -129
- C1OC2CCC2O1 + ClCl -> ClC1CC2OCOC12 + Cl: -123
- C1OC2CCC2O1 + ClCl -> ClC12CCC1OCO2 + Cl: -140
- C1OC2CCSC2O1 + OO -> O=S1CCC2OCOC21 + O: -206
- C1OC2CCSC2O1 + ClCl -> ClC1OC2CCSC2O1 + Cl: -142
- C1OC2CNCC2S1 + ClCl -> ClC12CNCC1OCS2 + Cl: -123
- C1OC2CNCC2S1 + OO -> O=S1COC2CNCC21 + O: -210
- C1OC2CNCC2S1 + ClCl -> ClC12CNCC1SCO2 + Cl: -146
- C1OC2CSC2CS1 + ClCl -> ClC12CSC1CSCO2 + Cl: -138
- C1OC2CSC2CS1 + OO -> O=S1COC2CSC2C1 + O: -206
- C1OC2CSC2CS1 + OO -> O=S1CC2OCSCC21 + O: -216
- C1OC2CSC2CS1 + ClCl -> ClC1SC2CSCOC12 + Cl: -121
- C1OCC2CCC2O1 + ClCl -> ClC1CC2OCOCC12 + Cl: -134
- C1OCC2CCC2O1 + ClCl -> ClC1CC2COCOC12 + Cl: -126
- C1OCC2CCC2O1 + [H][H] -> C1CCOCOCC1: -120
- C1OCC2CCC2O1 + [H][H] -> CCC1COCOC1: -136
- C1OCC2CCSC2O1 + ClCl -> ClC12CCSC1OCOC2 + Cl: -133
- C1OCC2CCSC2O1 + ClCl -> ClC1OCOC2SCCC12 + Cl: -126
- C1OCC2CCSC2O1 + OO -> O=S1CCC2COCOC21 + O: -194
- C1Oc2nsnc21 + ClCl -> ClC1Oc2nsnc21 + Cl: -112